## Isomers of C12H15NO3, computed (gas phase, 298.15 K, ±0.7 kcal/mol)

isomer: ΔH relative to the lowest isomer listed (kcal/mol)
COC(=O)N1CCO[C@H](c2ccccc2)C1: 0.0
C=CCCOC(=O)OCc1ccc(N)cc1: 4.1
N#Cc1ccc(COCOCCCO)cc1: 26.1
CC(=O)ON1CCO[C@H](c2ccccc2)C1: 35.1
COCCOCOCc1ccc(C#N)cc1: 36.8